Computed bonds broken and formed (gas phase, 298.15 K, bond dissociation enthalpies in kJ/mol, from a machine-learned potential, ±2 kJ/mol)

Fc1ncccc1Br + methane (C) → fluoromethane (CF) + 3-bromopyridine (Brc1cccnc1); broken F-C in Fc1ncccc1Br 524.0, C-H in methane (C) 438.0; formed F-C in fluoromethane (CF) 461.5, C-H in 3-bromopyridine (Brc1cccnc1) 453.9; ΔH 962.0 - 915.4 = 46.6 kJ/mol

N#CC(O)C(=O)OCCl + hydrogen sulfide (S) → N#CC(O)C(=O)OCS + hydrogen chloride (Cl); broken C-Cl in N#CC(O)C(=O)OCCl 344.0, S-H in hydrogen sulfide (S) 380.5; formed C-S in N#CC(O)C(=O)OCS 314.3, Cl-H in hydrogen chloride (Cl) 431.1; ΔH 724.5 - 745.4 = -20.9 kJ/mol